Bond dissociation enthalpies, computed (gas phase, 298.15 K, some bonds left out, ±2 kJ/mol):

CC=C(O)CC(F)(F)F

| bond | radicals formed | bond dissociation enthalpy (kJ/mol) |
| --- | --- | --- |
| C-F | CC=C(O)C[C](F)F + [F] | 532.2 |
| C-H | C[C]=C(O)CC(F)(F)F + [H] | 462.1 |
| C-O | CC=[C]CC(F)(F)F + [OH] | 455.4 |
| C-C | [CH3] + [CH]=C(O)CC(F)(F)F | 432.9 |
| C-C | CC=[C]O + [CH2]C(F)(F)F | 432.2 |
| C-H | CC=C(O)[CH]C(F)(F)F + [H] | 367.8 |
| C-H | [CH2]C=C(O)CC(F)(F)F + [H] | 360.2 |
| C-C | [CH2]C(O)=CC + F[C](F)F | 359.9 |
| O-H | CC=C([O])CC(F)(F)F + [H] | 341.0 |

CN=C(C[Si](C)(C)C)C1CC1

| bond | radicals formed | bond dissociation enthalpy (kJ/mol) |
| --- | --- | --- |
| C-H | CN=C(C[Si](C)(C)C)C1[CH]C1 + [H] | 455.3 |
| C-H | [CH2][Si](C)(C)CC(=NC)C1CC1 + [H] | 423.8 |
| C-H | CN=C(C[Si](C)(C)C)[C]1CC1 + [H] | 420.7 |
| C-C | CN=[C]C[Si](C)(C)C + [CH]1CC1 | 406.9 |
| C-Si | CN=C(C[Si](C)C)C1CC1 + [CH3] | 387.4 |
| C-H | CN=C([CH][Si](C)(C)C)C1CC1 + [H] | 383.3 |
| C-C | CN=[C]C1CC1 + [CH2][Si](C)(C)C | 364.1 |
| C-H | [CH2]N=C(C[Si](C)(C)C)C1CC1 + [H] | 361.6 |
| C-Si | [CH2]C(=NC)C1CC1 + C[Si](C)C | 347.6 |
| C-N | [CH3] + C[Si](C)(C)CC(=[N])C1CC1 | 310.3 |

CN(C)C#COC(=O)c1nnc2c(C(N)=O)onc2c1[N+](=O)[O-]

| bond | radicals formed | bond dissociation enthalpy (kJ/mol) |
| --- | --- | --- |
| N-H | CN(C)C#COC(=O)c1nnc2c(C([NH])=O)onc2c1[N+](=O)[O-] + [H] | 493.2 |
| C-N | C[N]C + [C]#COC(=O)c1nnc2c(C(N)=O)onc2c1[N+](=O)[O-] | 461.2 |
| C-C | CN(C)C#COC(=O)c1nnc2[c]onc2c1[N+](=O)[O-] + N[C]=O | 452.7 |
| C-N | CN(C)C#COC(=O)c1nnc2c([C]=O)onc2c1[N+](=O)[O-] + [NH2] | 442.5 |
| C-C | CN(C)C#CO[C]=O + NC(=O)c1onc2c([N+](=O)[O-])[c]nnc12 | 418.1 |
| C-H | [CH2]N(C)C#COC(=O)c1nnc2c(C(N)=O)onc2c1[N+](=O)[O-] + [H] | 393.5 |
| C-O | [C]#CN(C)C + NC(=O)c1onc2c([N+](=O)[O-])c(C([O])=O)nnc12 | 372.1 |
| C-N | [CH3] + C[N]C#COC(=O)c1nnc2c(C(N)=O)onc2c1[N+](=O)[O-] | 282.8 |
| C-O | CN(C)C#C[O] + NC(=O)c1onc2c([N+](=O)[O-])c([C]=O)nnc12 | 177.0 |